Calculated geometry and vibrations (isolated molecules, Å, at the energy minimum):

COc1c(F)cc(NO)c([C@@](C)(Cl)C#N)c1Cl, C10H9Cl2FN2O2:

Frequencies (harmonic, cm-1): 39, 54, 68, 74, 95, 137, 161, 167, 177, 192, 222, 227, 242, 252, 300, 324, 347, 352, 360, 388, 396, 407, 438, 476, 490, 555, 565, 584, 621, 675, 710, 725, 768, 791, 850, 882, 905, 935, 1044, 1055, 1073, 1101, 1163, 1180, 1186, 1212, 1226, 1254, 1281, 1350, 1402, 1425, 1448, 1469, 1487, 1495, 1503, 1505, 1509, 1527, 1623, 1655, 2280, 3031, 3070, 3106, 3151, 3162, 3192, 3252, 3512, 3809
Zero-point energy: 4.940 eV
Entropy at 298.15 K (vibrations below 60 cm^-1 counted as 60): 554.5 J/(mol K)
Rotational constants (GHz): 0.529, 0.322, 0.233

26
COc1c(F)cc(NO)c([C@@](C)(Cl)C#N)c1Cl
H 1.869 2.560 0.028
Cl 1.646 0.423 -2.939
F -1.728 -2.651 1.683
H -1.080 -1.154 3.802
H -2.426 -1.866 -0.678
N -1.316 -0.093 -2.300
N -0.717 3.084 -2.109
H -3.109 -0.193 -2.843
H -0.615 -0.190 -3.024
C 0.351 0.139 -0.549
O -2.429 -0.859 -2.712
C -1.057 -1.757 0.954
H 3.032 1.442 -0.718
C -0.021 2.199 -1.843
H 0.218 0.072 3.745
H 0.447 -1.430 4.674
O 0.588 -1.667 2.671
C -1.533 -1.409 -0.287
Cl 2.256 0.276 1.469
C 2.156 2.055 -0.890
C -0.001 -0.996 3.786
C 0.808 -0.286 0.712
C 0.994 1.214 -1.418
H 2.383 2.800 -1.648
C -0.827 -0.480 -1.041
C 0.114 -1.231 1.476

COc1c(F)ccnc1C(=O)[C@@H](SC)C(C)C, C12H16FNO2S:

Frequencies (harmonic, cm-1): 28, 32, 63, 72, 85, 102, 121, 153, 160, 164, 179, 199, 207, 219, 237, 240, 266, 306, 317, 342, 363, 409, 437, 447, 475, 542, 577, 627, 645, 680, 728, 756, 786, 820, 847, 853, 879, 915, 938, 976, 979, 984, 985, 991, 1039, 1078, 1112, 1149, 1173, 1180, 1202, 1213, 1230, 1256, 1274, 1284, 1313, 1334, 1354, 1362, 1395, 1405, 1423, 1452, 1474, 1480, 1489, 1494, 1496, 1501, 1511, 1514, 1518, 1522, 1621, 1636, 1740, 3030, 3032, 3040, 3045, 3056, 3081, 3101, 3108, 3123, 3123, 3125, 3137, 3146, 3164, 3188, 3221
Zero-point energy: 7.196 eV
Entropy at 298.15 K (vibrations below 60 cm^-1 counted as 60): 578.6 J/(mol K)
Rotational constants (GHz): 0.731, 0.277, 0.252

33
COc1c(F)ccnc1C(=O)[C@@H](SC)C(C)C
C -2.229 0.077 1.922
O -0.162 -1.511 0.071
C -1.909 -1.937 -2.552
C 1.061 0.597 3.639
H -1.952 -0.330 2.891
H 3.040 -0.061 1.828
C 0.429 1.550 -3.783
C -0.656 0.734 -3.532
C 0.143 -0.338 -0.011
H -1.128 -2.522 -2.069
H 0.539 2.036 -4.741
H 2.714 -1.440 2.879
C 1.344 1.731 -2.754
H 0.272 -1.096 2.579
H -1.758 -1.911 -3.632
C -0.810 0.108 -2.299
S -1.129 1.419 1.439
H 2.270 -1.513 1.175
H 2.205 2.370 -2.898
H 1.724 1.446 3.463
H -2.236 -0.712 1.172
H 1.138 1.302 0.907
C 0.962 -0.270 2.393
C 0.183 0.352 -1.347
N 1.227 1.159 -1.557
O -1.922 -0.612 -2.013
H -2.883 -2.361 -2.331
F -1.581 0.548 -4.473
C 2.326 -0.859 2.043
C 0.438 0.516 1.196
H 1.470 0.019 4.467
H -3.221 0.517 1.990
H 0.091 0.992 3.939